Calculated geometry of Fc1ccc(-c2ccccc2)cc1, C12H9F (isolated molecules, Å, at the energy minimum):

22
Fc1ccc(-c2ccccc2)cc1 C12H9F
F -2.4657 3.7468 1.8307
C -1.7835 2.7069 1.3221
C -2.2212 1.4237 1.5923
C -1.5091 0.3545 1.0633
C -0.3739 0.5602 0.2748
C 0.3809 -0.5831 -0.2824
C 1.7766 -0.5534 -0.3445
C 2.4878 -1.6245 -0.8711
C 1.8153 -2.7459 -1.3440
C 0.4266 -2.7878 -1.2857
C -0.2840 -1.7155 -0.7600
C 0.0332 1.8737 0.0260
C -0.6664 2.9552 0.5463
H -3.0940 1.2737 2.2099
H -1.8288 -0.6543 1.2845
H 2.3083 0.3058 0.0416
H 3.5675 -1.5857 -0.9044
H 2.3681 -3.5792 -1.7535
H -0.1053 -3.6519 -1.6581
H -1.3650 -1.7465 -0.7398
H 0.8958 2.0543 -0.6000
H -0.3632 3.9731 0.3520

Rotational constants (GHz): 2.874, 0.390, 0.353